# Computed reaction energies (gas phase, 298.15 K, machine-learned potential, ±0.03 eV)

{"reaction": "COc1cocc1C1CC1 + chlorine (ClCl) -> COc1coc(Cl)c1C1CC1 + hydrogen chloride (Cl)", "type": "chlorination of the aromatic ring", "delta_h_ev": -1.200, "gibbs_energy_of_reaction_ev": -1.183}
{"reaction": "COc1cocc1CN + nitric acid (O[N+](=O)[O-]) -> COc1c(CN)coc1[N+](=O)[O-] + water (O)", "type": "nitration of the aromatic ring with nitric acid", "delta_h_ev": -1.005, "gibbs_energy_of_reaction_ev": -0.963}